Effects of one substituent, calculated (isolated molecules, 298.15 K, ±2 kJ/mol)

Bond dissociation enthalpy

substituent,molecule,product,bond dissociation enthalpy (kJ/mol)
tert-butyl,CC(C)(C)N1CCC(Cl)CC1,CC(C)(C)N1C[CH]C(Cl)CC1 + [H],415
amino,NN1CCC(Cl)CC1,NN1C[CH]C(Cl)CC1 + [H],415
methylthio,CSN1CCC(Cl)CC1,CSN1C[CH]C(Cl)CC1 + [H],416
hydroxymethyl,OCN1CCC(Cl)CC1,OCN1C[CH]C(Cl)CC1 + [H],416
carboxy,O=C(O)N1CCC(Cl)CC1,O=C(O)N1C[CH]C(Cl)CC1 + [H],416
methoxy,CON1CCC(Cl)CC1,CON1C[CH]C(Cl)CC1 + [H],416
benzyl,ClC1CCN(Cc2ccccc2)CC1,ClC1[CH]CN(Cc2ccccc2)CC1 + [H],416
ethyl,CCN1CCC(Cl)CC1,CCN1C[CH]C(Cl)CC1 + [H],417
acetyl,CC(=O)N1CCC(Cl)CC1,CC(=O)N1C[CH]C(Cl)CC1 + [H],417
methoxycarbonyl,COC(=O)N1CCC(Cl)CC1,COC(=O)N1C[CH]C(Cl)CC1 + [H],417
chloro,ClC1CCN(Cl)CC1,ClC1[CH]CN(Cl)CC1 + [H],417
fluoro,FN1CCC(Cl)CC1,FN1C[CH]C(Cl)CC1 + [H],417
ethynyl,C#CN1CCC(Cl)CC1,C#CN1C[CH]C(Cl)CC1 + [H],417
H,ClC1CCNCC1,ClC1[CH]CNCC1 + [H],417
carbamoyl,NC(=O)N1CCC(Cl)CC1,NC(=O)N1C[CH]C(Cl)CC1 + [H],418
nitro,O=[N+]([O-])N1CCC(Cl)CC1,O=[N+]([O-])N1C[CH]C(Cl)CC1 + [H],418
cyano,N#CN1CCC(Cl)CC1,N#CN1C[CH]C(Cl)CC1 + [H],418
trifluoromethyl,FC(F)(F)N1CCC(Cl)CC1,FC(F)(F)N1C[CH]C(Cl)CC1 + [H],422
isopropyl,CC(C)N1CCC(Cl)CC1,CC(C)N1C[CH]C(Cl)CC1 + [H],425
acetamido,CC(=O)NN1CCC(Cl)CC1,CC(=O)NN1C[CH]C(Cl)CC1 + [H],426

Proton affinity

substituent,molecule,product,proton affinity (kJ/mol)
bromo,CN(C)CC(=N)OCBr,CN(C)CC(=[NH2+])OCBr,940
H,COC(=N)CN(C)C,COC(=[NH2+])CN(C)C,960
amino,CN(C)CC(=N)OCN,CN(C)CC(=[NH2+])OCN,970
allyl,C=CCCOC(=N)CN(C)C,C=CCCOC(=[NH2+])CN(C)C,973
2-furyl,CN(C)CC(=N)OCc1ccco1,CN(C)CC(=[NH2+])OCc1ccco1,985
dimethylamino,CN(C)COC(=N)CN(C)C,CN(C)COC(=[NH2+])CN(C)C,987
4-methylphenyl,Cc1ccc(COC(=N)CN(C)C)cc1,Cc1ccc(COC(=[NH2+])CN(C)C)cc1,989